Computed conformers of c1nc(O[C@H]2CC[C@H]3CSCC[C@H]3O2)cc2n[nH]nc12 (gas phase, atoms numbered as in the SMILES, hydrogens last, ±0.004 eV)

conformer	shape	ΔE (eV)
1	N2-C3-O4-C5 -28°; C3-O4-C5-C6 177°	0.000
2	N2-C3-O4-C5 -10°; C3-O4-C5-C6 88°	0.060
3	N2-C3-O4-C5 -21°; C3-O4-C5-C6 171°	0.068
4	N2-C3-O4-C5 -23°; C3-O4-C5-C6 173°	0.068